Calculated positions (Å), relaxed molecules. Atoms in the order of the SMILES, hydrogens last

S[C@@H]1C=CCC[C@H]1c1ccccc1:

atom x y z
S1 -1.787 2.202 -0.498
C2 -0.530 1.068 -1.183
C3 -0.894 0.833 -2.622
C4 -0.843 -0.367 -3.204
C5 -0.375 -1.606 -2.499
C6 0.355 -1.268 -1.207
C7 -0.442 -0.243 -0.393
C8 0.132 -0.030 0.983
C9 -0.636 -0.277 2.119
C10 -0.114 -0.077 3.394
C11 1.190 0.377 3.549
C12 1.967 0.630 2.423
C13 1.442 0.427 1.152
H14 -1.232 2.319 0.715
H15 0.427 1.591 -1.133
H16 -1.212 1.697 -3.193
H17 -1.140 -0.459 -4.241
H18 -1.235 -2.250 -2.288
H19 0.275 -2.180 -3.162
H20 0.518 -2.163 -0.607
H21 1.339 -0.855 -1.441
H22 -1.464 -0.617 -0.284
H23 -1.655 -0.623 2.001
H24 -0.726 -0.274 4.263
H25 1.598 0.535 4.537
H26 2.982 0.984 2.533
H27 2.059 0.627 0.285

C[S@@](=O)C=C=Cc1ccc(N)cc1:

atom x y z
C1 -3.348 -3.675 -1.083
S2 -2.921 -2.204 -0.142
O3 -3.369 -2.467 1.245
C4 -1.154 -2.481 -0.176
C5 -0.360 -1.580 -0.685
C6 0.393 -0.629 -1.187
C7 0.907 0.522 -0.438
C8 0.573 0.749 0.901
C9 1.069 1.846 1.581
C10 1.916 2.758 0.942
N11 2.459 3.829 1.648
C12 2.252 2.537 -0.393
C13 1.752 1.435 -1.070
H14 -2.949 -3.587 -2.091
H15 -4.434 -3.729 -1.104
H16 -2.942 -4.546 -0.572
H17 -0.817 -3.388 0.318
H18 0.668 -0.699 -2.234
H19 -0.087 0.059 1.411
H20 0.801 2.003 2.617
H21 2.739 4.609 1.077
H22 1.921 4.125 2.443
H23 2.910 3.231 -0.902
H24 2.021 1.281 -2.107

CC#C/C=C/COO:

atom x y z
C1 -0.052 -0.550 -3.759
C2 0.186 -0.322 -2.339
C3 0.381 -0.140 -1.160
C4 0.642 0.100 0.219
C5 -0.067 -0.434 1.223
C6 0.234 -0.150 2.657
O7 -0.822 0.564 3.295
O8 -0.785 1.912 2.771
H9 0.799 -1.058 -4.212
H10 -0.200 0.393 -4.282
H11 -0.935 -1.167 -3.910
H12 1.475 0.754 0.453
H13 -0.909 -1.080 1.008
H14 1.165 0.407 2.764
H15 0.293 -1.070 3.238
H16 -1.404 1.842 2.034

C=CC[C@H]1C=C[C@H](c2ccc([N+](=O)[O-])cc2)C=C1:

atom x y z
C1 3.512 -2.383 -3.369
C2 3.347 -1.093 -3.076
C3 2.034 -0.377 -3.103
C4 1.609 0.144 -1.713
C5 0.414 1.039 -1.839
C6 -0.752 0.826 -1.230
C7 -1.012 -0.325 -0.299
C8 -1.469 0.181 1.056
C9 -0.607 0.954 1.837
C10 -1.004 1.429 3.076
C11 -2.281 1.119 3.526
N12 -2.710 1.617 4.838
O13 -1.912 2.283 5.481
O14 -3.841 1.337 5.208
C15 -3.161 0.356 2.779
C16 -2.742 -0.111 1.539
C17 0.195 -1.210 -0.156
C18 1.358 -0.991 -0.768
H19 4.485 -2.850 -3.331
H20 2.672 -3.001 -3.660
H21 4.211 -0.504 -2.785
H22 1.253 -1.036 -3.487
H23 2.101 0.480 -3.778
H24 2.449 0.738 -1.332
H25 0.520 1.899 -2.492
H26 -1.572 1.517 -1.383
H27 -1.836 -0.922 -0.706
H28 0.383 1.180 1.465
H29 -0.351 2.026 3.694
H30 -4.144 0.138 3.168
H31 -3.415 -0.711 0.942
H32 0.088 -2.064 0.503
H33 2.178 -1.682 -0.609

CC#Cc1ccnc(-c2ccc(Cl)cc2)n1:

atom x y z
C1 -1.091 -0.587 -5.280
C2 -1.045 -0.083 -3.913
C3 -0.998 0.322 -2.776
C4 -0.959 0.825 -1.437
C5 -1.646 1.989 -1.091
C6 -1.549 2.396 0.228
N7 -0.843 1.728 1.138
C8 -0.219 0.622 0.711
C9 0.573 -0.138 1.703
C10 1.252 -1.298 1.324
C11 1.996 -2.014 2.250
C12 2.056 -1.566 3.563
Cl13 2.983 -2.457 4.722
C14 1.388 -0.416 3.963
C15 0.647 0.294 3.028
N16 -0.246 0.140 -0.537
H17 -0.490 -1.488 -5.375
H18 -2.115 -0.822 -5.565
H19 -0.708 0.159 -5.974
H20 -2.220 2.537 -1.821
H21 -2.054 3.289 0.572
H22 1.191 -1.628 0.298
H23 2.522 -2.912 1.963
H24 1.450 -0.087 4.989
H25 0.119 1.191 3.318

C#CCN(C=O)CS(C)(=O)=O:

atom x y z
C1 -0.114 2.192 -3.082
C2 -0.404 1.914 -1.947
C3 -0.748 1.546 -0.571
N4 0.279 0.723 0.048
C5 1.060 1.197 1.058
O6 1.920 0.549 1.618
C7 0.532 -0.588 -0.476
S8 -0.573 -1.829 0.203
C9 -0.083 -1.966 1.890
O10 -1.904 -1.288 0.163
O11 -0.273 -3.057 -0.468
H12 0.137 2.446 -4.082
H13 -1.694 1.006 -0.552
H14 -0.865 2.444 0.035
H15 0.822 2.235 1.324
H16 1.552 -0.890 -0.249
H17 0.357 -0.619 -1.550
H18 0.951 -2.294 1.934
H19 -0.748 -2.711 2.323
H20 -0.206 -1.007 2.384